Bond dissociation enthalpy by substituent (calculated, gas phase, 298.15 K, ±0.5 kcal/mol)

{"substituent": "nitro", "molecule": "O=Cc1ccc2ccc([N+](=O)[O-])cc2n1", "product": "O=Cc1ccc2ccc([N+](=O)[O-])[c]c2n1 + [H]", "bond_dissociation_enthalpy_kcal_per_mol": 118.0}
{"substituent": "vinyl", "molecule": "C=Cc1ccc2ccc(C=O)nc2c1", "product": "C=Cc1[c]c2nc(C=O)ccc2cc1 + [H]", "bond_dissociation_enthalpy_kcal_per_mol": 115.4}
{"substituent": "dimethylamino", "molecule": "CN(C)c1ccc2ccc(C=O)nc2c1", "product": "CN(C)c1[c]c2nc(C=O)ccc2cc1 + [H]", "bond_dissociation_enthalpy_kcal_per_mol": 114.2}
{"substituent": "mercapto", "molecule": "O=Cc1ccc2ccc(S)cc2n1", "product": "O=Cc1ccc2ccc(S)[c]c2n1 + [H]", "bond_dissociation_enthalpy_kcal_per_mol": 115.2}
{"substituent": "carbamoyl", "molecule": "NC(=O)c1ccc2ccc(C=O)nc2c1", "product": "NC(=O)c1[c]c2nc(C=O)ccc2cc1 + [H]", "bond_dissociation_enthalpy_kcal_per_mol": 113.2}
{"substituent": "isopropyl", "molecule": "CC(C)c1ccc2ccc(C=O)nc2c1", "product": "CC(C)c1[c]c2nc(C=O)ccc2cc1 + [H]", "bond_dissociation_enthalpy_kcal_per_mol": 114.9}
{"substituent": "hydroxy", "molecule": "O=Cc1ccc2ccc(O)cc2n1", "product": "O=Cc1ccc2ccc(O)[c]c2n1 + [H]", "bond_dissociation_enthalpy_kcal_per_mol": 116.0}
{"substituent": "formyl", "molecule": "O=Cc1ccc2ccc(C=O)nc2c1", "product": "O=Cc1[c]c2nc(C=O)ccc2cc1 + [H]", "bond_dissociation_enthalpy_kcal_per_mol": 115.8}
{"substituent": "cyclopropyl", "molecule": "O=Cc1ccc2ccc(C3CC3)cc2n1", "product": "O=Cc1ccc2ccc(C3CC3)[c]c2n1 + [H]", "bond_dissociation_enthalpy_kcal_per_mol": 114.8}
{"substituent": "fluoro", "molecule": "O=Cc1ccc2ccc(F)cc2n1", "product": "O=Cc1ccc2ccc(F)[c]c2n1 + [H]", "bond_dissociation_enthalpy_kcal_per_mol": 117.9}
{"substituent": "methoxycarbonyl", "molecule": "COC(=O)c1ccc2ccc(C=O)nc2c1", "product": "COC(=O)c1[c]c2nc(C=O)ccc2cc1 + [H]", "bond_dissociation_enthalpy_kcal_per_mol": 116.1}
{"substituent": "ethynyl", "molecule": "C#Cc1ccc2ccc(C=O)nc2c1", "product": "C#Cc1[c]c2nc(C=O)ccc2cc1 + [H]", "bond_dissociation_enthalpy_kcal_per_mol": 116.4}
{"substituent": "H", "molecule": "O=Cc1ccc2ccccc2n1", "product": "O=Cc1ccc2ccc[c]c2n1 + [H]", "bond_dissociation_enthalpy_kcal_per_mol": 115.1}
{"substituent": "methylsulfonyl", "molecule": "CS(=O)(=O)c1ccc2ccc(C=O)nc2c1", "product": "CS(=O)(=O)c1[c]c2nc(C=O)ccc2cc1 + [H]", "bond_dissociation_enthalpy_kcal_per_mol": 116.7}
{"substituent": "carboxy", "molecule": "O=Cc1ccc2ccc(C(=O)O)cc2n1", "product": "O=Cc1ccc2ccc(C(=O)O)[c]c2n1 + [H]", "bond_dissociation_enthalpy_kcal_per_mol": 116.3}
{"substituent": "hydroxymethyl", "molecule": "O=Cc1ccc2ccc(CO)cc2n1", "product": "O=Cc1ccc2ccc(CO)[c]c2n1 + [H]", "bond_dissociation_enthalpy_kcal_per_mol": 115.1}
{"substituent": "amino", "molecule": "Nc1ccc2ccc(C=O)nc2c1", "product": "Nc1[c]c2nc(C=O)ccc2cc1 + [H]", "bond_dissociation_enthalpy_kcal_per_mol": 115.9}
{"substituent": "bromo", "molecule": "O=Cc1ccc2ccc(Br)cc2n1", "product": "O=Cc1ccc2ccc(Br)[c]c2n1 + [H]", "bond_dissociation_enthalpy_kcal_per_mol": 116.3}
{"substituent": "methylthio", "molecule": "CSc1ccc2ccc(C=O)nc2c1", "product": "CSc1[c]c2nc(C=O)ccc2cc1 + [H]", "bond_dissociation_enthalpy_kcal_per_mol": 114.7}
{"substituent": "methyl", "molecule": "Cc1ccc2ccc(C=O)nc2c1", "product": "Cc1[c]c2nc(C=O)ccc2cc1 + [H]", "bond_dissociation_enthalpy_kcal_per_mol": 115.1}
{"substituent": "acetoxy", "molecule": "CC(=O)Oc1ccc2ccc(C=O)nc2c1", "product": "CC(=O)Oc1[c]c2nc(C=O)ccc2cc1 + [H]", "bond_dissociation_enthalpy_kcal_per_mol": 117.3}
{"substituent": "acetamido", "molecule": "CC(=O)Nc1ccc2ccc(C=O)nc2c1", "product": "CC(=O)Nc1[c]c2nc(C=O)ccc2cc1 + [H]", "bond_dissociation_enthalpy_kcal_per_mol": 115.6}
{"substituent": "chloro", "molecule": "O=Cc1ccc2ccc(Cl)cc2n1", "product": "O=Cc1ccc2ccc(Cl)[c]c2n1 + [H]", "bond_dissociation_enthalpy_kcal_per_mol": 116.9}
{"substituent": "methoxy", "molecule": "COc1ccc2ccc(C=O)nc2c1", "product": "COc1[c]c2nc(C=O)ccc2cc1 + [H]", "bond_dissociation_enthalpy_kcal_per_mol": 115.5}
{"substituent": "cyano", "molecule": "N#Cc1ccc2ccc(C=O)nc2c1", "product": "N#Cc1[c]c2nc(C=O)ccc2cc1 + [H]", "bond_dissociation_enthalpy_kcal_per_mol": 117.0}
{"substituent": "aminomethyl", "molecule": "NCc1ccc2ccc(C=O)nc2c1", "product": "NCc1[c]c2nc(C=O)ccc2cc1 + [H]", "bond_dissociation_enthalpy_kcal_per_mol": 115.0}
{"substituent": "ethyl", "molecule": "CCc1ccc2ccc(C=O)nc2c1", "product": "CCc1[c]c2nc(C=O)ccc2cc1 + [H]", "bond_dissociation_enthalpy_kcal_per_mol": 115.0}
{"substituent": "acetyl", "molecule": "CC(=O)c1ccc2ccc(C=O)nc2c1", "product": "CC(=O)c1[c]c2nc(C=O)ccc2cc1 + [H]", "bond_dissociation_enthalpy_kcal_per_mol": 114.2}
{"substituent": "phenyl", "molecule": "O=Cc1ccc2ccc(-c3ccccc3)cc2n1", "product": "O=Cc1ccc2ccc(-c3ccccc3)[c]c2n1 + [H]", "bond_dissociation_enthalpy_kcal_per_mol": 115.0}
{"substituent": "trifluoromethyl", "molecule": "O=Cc1ccc2ccc(C(F)(F)F)cc2n1", "product": "O=Cc1ccc2ccc(C(F)(F)F)[c]c2n1 + [H]", "bond_dissociation_enthalpy_kcal_per_mol": 116.7}
{"substituent": "tert-butyl", "molecule": "CC(C)(C)c1ccc2ccc(C=O)nc2c1", "product": "CC(C)(C)c1[c]c2nc(C=O)ccc2cc1 + [H]", "bond_dissociation_enthalpy_kcal_per_mol": 113.8}

{"substituent": "acetyl", "molecule": "CC(=O)CC(C)C=O", "product": "C[CH]CC(C)=O + [CH]=O", "bond_dissociation_enthalpy_kcal_per_mol": 83.5}
{"substituent": "carbamoyl", "molecule": "CC(C=O)CC(N)=O", "product": "C[CH]CC(N)=O + [CH]=O", "bond_dissociation_enthalpy_kcal_per_mol": 83.4}
{"substituent": "carboxymethyl", "molecule": "CC(C=O)CCC(=O)O", "product": "C[CH]CCC(=O)O + [CH]=O", "bond_dissociation_enthalpy_kcal_per_mol": 82.0}
{"substituent": "methoxymethyl", "molecule": "COCCC(C)C=O", "product": "C[CH]CCOC + [CH]=O", "bond_dissociation_enthalpy_kcal_per_mol": 82.8}
{"substituent": "fluoro", "molecule": "CC(C=O)CF", "product": "C[CH]CF + [CH]=O", "bond_dissociation_enthalpy_kcal_per_mol": 81.8}
{"substituent": "hydroxy", "molecule": "CC(C=O)CO", "product": "C[CH]CO + [CH]=O", "bond_dissociation_enthalpy_kcal_per_mol": 83.9}
{"substituent": "cyanomethyl", "molecule": "CC(C=O)CCC#N", "product": "C[CH]CCC#N + [CH]=O", "bond_dissociation_enthalpy_kcal_per_mol": 82.9}
{"substituent": "methylthio", "molecule": "CSCC(C)C=O", "product": "C[CH]CSC + [CH]=O", "bond_dissociation_enthalpy_kcal_per_mol": 80.3}
{"substituent": "fluoromethyl", "molecule": "CC(C=O)CCF", "product": "C[CH]CCF + [CH]=O", "bond_dissociation_enthalpy_kcal_per_mol": 82.6}
{"substituent": "bromo", "molecule": "CC(C=O)CBr", "product": "C[CH]CBr + [CH]=O", "bond_dissociation_enthalpy_kcal_per_mol": 78.1}
{"substituent": "silyl", "molecule": "CC(C=O)C[SiH3]", "product": "C[CH]C[SiH3] + [CH]=O", "bond_dissociation_enthalpy_kcal_per_mol": 79.9}
{"substituent": "nitro", "molecule": "CC(C=O)C[N+](=O)[O-]", "product": "C[CH]C[N+](=O)[O-] + [CH]=O", "bond_dissociation_enthalpy_kcal_per_mol": 81.4}
{"substituent": "hydroxymethyl", "molecule": "CC(C=O)CCO", "product": "C[CH]CCO + [CH]=O", "bond_dissociation_enthalpy_kcal_per_mol": 82.7}
{"substituent": "H", "molecule": "CC(C)C=O", "product": "C[CH]C + [CH]=O", "bond_dissociation_enthalpy_kcal_per_mol": 82.0}
{"substituent": "2-oxopropyl", "molecule": "CC(=O)CCC(C)C=O", "product": "C[CH]CCC(C)=O + [CH]=O", "bond_dissociation_enthalpy_kcal_per_mol": 83.2}
{"substituent": "vinyl", "molecule": "C=CCC(C)C=O", "product": "C=CC[CH]C + [CH]=O", "bond_dissociation_enthalpy_kcal_per_mol": 82.4}
{"substituent": "4-cyanophenyl", "molecule": "CC(C=O)Cc1ccc(C#N)cc1", "product": "C[CH]Cc1ccc(C#N)cc1 + [CH]=O", "bond_dissociation_enthalpy_kcal_per_mol": 82.3}